## Enthalpies of homolysis (calculated, gas phase, 298.15 K, ±0.5 kcal/mol)

### CNc1n[nH]cc1O

{"bond": "C-H", "radicals_formed": "CNc1n[nH][c]c1O + [H]", "enthalpy_of_homolysis_kcal_per_mol": 120.0}
{"bond": "C-O", "radicals_formed": "CNc1[c]c[nH]n1 + [OH]", "enthalpy_of_homolysis_kcal_per_mol": 112.9}
{"bond": "C-N", "radicals_formed": "C[NH] + Oc1[c]n[nH]c1", "enthalpy_of_homolysis_kcal_per_mol": 105.9}
{"bond": "C-H", "radicals_formed": "[CH2]Nc1n[nH]cc1O + [H]", "enthalpy_of_homolysis_kcal_per_mol": 92.9}
{"bond": "N-H", "radicals_formed": "CNC1=N[N]C=C1O + [H]", "enthalpy_of_homolysis_kcal_per_mol": 87.8}
{"bond": "N-H", "radicals_formed": "C[N]c1n[nH]cc1O + [H]", "enthalpy_of_homolysis_kcal_per_mol": 82.2}
{"bond": "O-H", "radicals_formed": "CNc1n[nH]cc1[O] + [H]", "enthalpy_of_homolysis_kcal_per_mol": 73.9}
{"bond": "C-N", "radicals_formed": "[CH3] + [NH]c1n[nH]cc1O", "enthalpy_of_homolysis_kcal_per_mol": 66.2}

### CSC1CCCC1Cl

{"bond": "C-H", "radicals_formed": "CSC1C[CH]CC1Cl + [H]", "enthalpy_of_homolysis_kcal_per_mol": 97.2}
{"bond": "C-H", "radicals_formed": "CSC1CC[CH]C1Cl + [H]", "enthalpy_of_homolysis_kcal_per_mol": 96.8}
{"bond": "C-H", "radicals_formed": "CSC1[CH]CCC1Cl + [H]", "enthalpy_of_homolysis_kcal_per_mol": 96.0}
{"bond": "C-H", "radicals_formed": "CSC1CCC[C]1Cl + [H]", "enthalpy_of_homolysis_kcal_per_mol": 95.8}
{"bond": "C-H", "radicals_formed": "[CH2]SC1CCCC1Cl + [H]", "enthalpy_of_homolysis_kcal_per_mol": 93.6}
{"bond": "C-H", "radicals_formed": "CS[C]1CCCC1Cl + [H]", "enthalpy_of_homolysis_kcal_per_mol": 88.1}
{"bond": "C-Cl", "radicals_formed": "CSC1[CH]CCC1 + [Cl]", "enthalpy_of_homolysis_kcal_per_mol": 83.3}
{"bond": "C-S", "radicals_formed": "[CH3] + [S]C1CCCC1Cl", "enthalpy_of_homolysis_kcal_per_mol": 74.3}
{"bond": "C-S", "radicals_formed": "C[S] + ClC1[CH]CCC1", "enthalpy_of_homolysis_kcal_per_mol": 69.4}

### c1ccnnc1

{"bond": "C-H", "radicals_formed": "[c]1ccnnc1 + [H]", "enthalpy_of_homolysis_kcal_per_mol": 111.2}
{"bond": "C-H", "radicals_formed": "[c]1cccnn1 + [H]", "enthalpy_of_homolysis_kcal_per_mol": 108.7}